A distorted molecule: calculated positions (Å), displacements from the relaxed shape (Å), forces (kJ/mol/Å, ±0.9) and work on the way back, half of force times distance (kJ/mol); atoms in the order of the SMILES, hydrogens last

COC(=O)[C@H](F)CC1CC1:

atom  x (Å)   y (Å)   z (Å)   dx (Å)  dy (Å)  dz (Å)  Fx (kJ/mol/Å)  Fy (kJ/mol/Å)  Fz (kJ/mol/Å)  work (kJ/mol)
C1    -2.552  -1.655  0.074   0.000   0.000   0.000   -0.5           -2.4           -0.3           0.0
O2    -2.052  -0.324  -0.104  0.000   0.000   0.000   2.1            3.6            0.0            0.0
C3    -1.250  0.089   0.872   0.000   0.000   0.000   -3.4           4.1            11.4           0.0
O4    -0.965  -0.556  1.850   0.000   0.000   0.000   0.1            0.1            -3.6           0.0
C5    -0.683  1.478   0.648   0.000   0.000   0.000   -54.5          131.0          177.3          0.0
F6    -1.276  2.091   -0.438  0.000   0.000   0.000   5.0            -4.2           13.3           0.0
C7    0.819   1.411   0.436   0.000   0.000   0.000   -1.7           9.7            5.1            0.0
C8    1.197   0.597   -0.771  0.000   0.000   0.000   -0.4           -2.9           1.0            0.0
C9    2.567   -0.010  -0.843  0.000   0.000   0.000   -2.4           -0.2           1.3            0.0
C10   1.366   -0.892  -0.635  0.000   0.000   0.000   0.6            -0.2           -4.2           0.0
H11   -3.214  -1.829  -0.766  0.000   0.000   0.000   0.5            -0.2           0.2            0.0
H12   -1.728  -2.364  0.071   0.000   0.000   0.000   -1.2           0.6            0.5            0.0
H13   -3.089  -1.734  1.015   0.000   0.000   0.000   0.6            0.4            -0.7           0.0
H14   -0.946  2.126   1.622   -0.024  0.058   0.088   55.2           -139.2         -203.6         13.7
H15   1.263   0.980   1.335   0.000   0.000   0.000   0.2            -0.1           0.4            0.0
H16   1.186   2.435   0.341   0.000   0.000   0.000   0.0            -1.7           0.7            0.0
H17   0.779   0.945   -1.705  0.000   0.000   0.000   -1.2           0.9            -1.8           0.0
H18   3.061   -0.040  -1.801  0.000   0.000   0.000   0.0            0.2            -0.7           0.0
H19   3.221   0.143   0.003   0.000   0.000   0.000   1.2            0.5            0.9            0.0
H20   1.049   -1.514  -1.458  0.000   0.000   0.000   0.1            0.7            0.4            0.0
H21   1.226   -1.322  0.345   0.000   0.000   0.000   -0.2           -0.5           2.6            0.0

Sum of the work: 13.7 kJ/mol. Energy above the relaxed shape: 15.3 kJ/mol